Acidities (computed, isolated molecules, 298.15 K, ±3 kJ/mol):

CC(=O)Oc1ccc(-c2ccccc2)c(S)c1:

ion formed: atom | deprotonation enthalpy (kJ/mol)
CC(=O)Oc1ccc(-c2ccccc2)c([S-])c1: S | 1392
[CH2-]C(=O)Oc1ccc(-c2ccccc2)c(S)c1: C | 1499

CC(=O)Oc1ccc(C(C)(C)C)cc1CN:

[CH2-]C(=O)Oc1ccc(C(C)(C)C)cc1CN: C | 1505
CC(=O)Oc1ccc(C(C)(C)C)cc1C[NH-]: N | 1602